**Reaction energies, computed (gas phase, 298.15 K, ±0.03 eV)**

reaction	type	heat of reaction (eV)	ΔG (eV)
O=CCC=NCC=O + water (O) = O=CCN=CCC(O)O	hydration of the carbonyl group	-0.426	0.095
O=CCC=NCC=O + chlorine (ClCl) = O=CCN=CC(Cl)C=O + hydrogen chloride (Cl)	chlorination of a saturated carbon	-1.126	-1.105
O=CCC=NCC=O + methylamine (CN) = CN=CCN=CCC=O + water (O)	imine formation with methylamine	-0.241	-0.169
O=CCC=NCC=O + hydrogen peroxide (OO) = O=CCN=CCC(=O)O + water (O)	oxidation of the C(=O)-H group with hydrogen peroxide	-3.845	-3.786
O=CCC=NCC=O + methane (C) = formaldehyde (C=O) + CCC=NCC=O	exchange of groups with methane	0.384	0.338
O=CCC=NCC=O + methane (C) = CC=NCC=O + acetaldehyde (CC=O)	exchange of groups with methane	0.021	-0.069
O=CCC=NCC=O + methanol (CO) = COC(O)CC=NCC=O	addition of methanol to the carbonyl group	-0.633	-0.051
O=CCC=NCC=O + hydroxylamine (NO) = O=CCN=CCC=NO + water (O)	oxime formation	-0.571	-0.501
NC(=O)c1ccc(N)s1 + methane (C) = Cc1ccc(N)s1 + formamide (NC=O)	exchange of groups with methane	0.433	0.315
NC(=O)c1ccc(N)s1 + nitric acid (O[N+](=O)[O-]) = NC(=O)c1cc([N+](=O)[O-])c(N)s1 + water (O)	nitration of the aromatic ring with nitric acid	-1.504	-1.435
NC(=O)c1ccc(N)s1 + chlorine (ClCl) = NC(=O)c1sc(N)cc1Cl + hydrogen chloride (Cl)	chlorination of the aromatic ring	-1.248	-1.235
NC(=O)c1ccc(N)s1 + water (O) = ammonia (N) + Nc1ccc(C(=O)O)s1	hydrolysis of the C(=O)-N bond	-0.005	0.009
NC(=O)c1ccc(N)s1 + chlorine (ClCl) = NC(=O)c1cc(Cl)c(N)s1 + hydrogen chloride (Cl)	chlorination of the aromatic ring	-1.257	-1.232
NC(=O)c1ccc(N)s1 + nitric acid (O[N+](=O)[O-]) = NC(=O)c1sc(N)cc1[N+](=O)[O-] + water (O)	nitration of the aromatic ring with nitric acid	-1.188	-1.102
NCC=C(C1CCC1)C1CC1 + hydrogen bromide (Br) = NCCC(Br)(C1CCC1)C1CC1	addition of hydrogen bromide to the C=C bond	-0.830	-0.323
NCC=C(C1CCC1)C1CC1 + hydrogen chloride (Cl) = NCCC(Cl)(C1CCC1)C1CC1	addition of hydrogen chloride to the C=C bond	-0.725	-0.222
NCC=C(C1CCC1)C1CC1 + chlorine (ClCl) = NCC=C(C1CCC1)C1CC1Cl + hydrogen chloride (Cl)	chlorination of a saturated carbon	-1.244	-1.203
NCC=C(C1CCC1)C1CC1 + hydrogen ([H][H]) = NCCC(C1CCC1)C1CC1	hydrogenation of the C=C bond	-1.263	-0.865
NCC=C(C1CCC1)C1CC1 + water (O) = NCCC(O)(C1CCC1)C1CC1	addition of water to the C=C bond	-0.668	-0.109
NCC=C(C1CCC1)C1CC1 + water (O) = NCC(O)C(C1CCC1)C1CC1	addition of water to the C=C bond	-0.534	-0.009
NCC=C(C1CCC1)C1CC1 + bromine (BrBr) = NCC(Br)C(Br)(C1CCC1)C1CC1	addition of bromine to the C=C bond	-1.349	-0.788
NCC=C(C1CCC1)C1CC1 + methane (C) = C=C(C1CCC1)C1CC1 + ethylamine (CCN)	exchange of groups with methane	0.105	0.016